Computed bonds broken and formed (isolated molecules, 298.15 K, bond dissociation enthalpies in kJ/mol, from a machine-learned potential, ±2 kJ/mol)

COc1cnccc1Br + O -> COO + Brc1ccncc1; broken O-C in COc1cnccc1Br 425.2, O-H in O 496.4; formed O-O in COO 184.3, C-H in Brc1ccncc1 479.3; ΔH 921.6 - 663.6 = 258.0 kJ/mol

COc1cnccc1C(C)C + F -> COc1cnccc1F + CCC; broken C-C in COc1cnccc1C(C)C 421.9, F-H in F 570.3; formed C-F in COc1cnccc1F 514.8, C-H in CCC 411.8; ΔH 992.2 - 926.6 = 65.6 kJ/mol